Geometry and vibrations, computed (isolated molecules, Å, at the energy minimum):

C[C@@H]1Cc2ncnc(/C(N)=N\O)c2[C@H]1C(N)=O, C10H13N5O2:

Harmonic vibrations (cm^-1): 44, 54, 73, 88, 104, 130, 172, 197, 238, 254, 262, 284, 311, 332, 344, 364, 390, 411, 420, 466, 471, 514, 538, 575, 594, 631, 634, 658, 663, 733, 735, 796, 830, 864, 888, 904, 925, 944, 982, 986, 1005, 1045, 1095, 1111, 1127, 1149, 1162, 1197, 1215, 1233, 1252, 1273, 1293, 1317, 1353, 1355, 1367, 1399, 1406, 1417, 1449, 1470, 1474, 1504, 1506, 1604, 1622, 1637, 1642, 1708, 1762, 3027, 3060, 3092, 3107, 3110, 3114, 3115, 3194, 3546, 3577, 3656, 3713, 3847
Zero-point energy: 629 kJ/mol
Entropy at 298.15 K (vibrations below 60 cm^-1 counted as 60): 520.9 J/(mol K)
Rotational constants (GHz): 0.603, 0.479, 0.382

30
C[C@@H]1Cc2ncnc(/C(N)=N\O)c2[C@H]1C(N)=O C10H13N5O2
C -1.8796 0.0370 2.3940
C -1.9672 0.4800 0.9396
C -2.4547 -0.6729 0.0419
C -1.1820 -1.3053 -0.4298
N -1.0847 -2.4927 -1.0120
C 0.1520 -2.8202 -1.4036
N 1.2564 -2.0954 -1.2694
C 1.1405 -0.9094 -0.6443
C 2.4123 -0.1366 -0.5756
N 3.0743 -0.0281 -1.7819
N 2.9179 0.4452 0.4513
O 2.1212 0.2657 1.6068
C -0.0907 -0.4595 -0.2039
C -0.5589 0.8363 0.4092
C -0.6075 1.9040 -0.6800
N 0.5588 2.5747 -0.8639
O -1.6093 2.1263 -1.3328
H -1.2132 -0.8216 2.4994
H -1.4962 0.8381 3.0255
H -2.8616 -0.2514 2.7677
H -2.6226 1.3429 0.8450
H -2.9981 -0.2937 -0.8247
H -3.0930 -1.3850 0.5631
H 0.2649 -3.7792 -1.8906
H 4.0429 0.2325 -1.6852
H 2.9355 -0.8403 -2.3638
H 2.7021 0.6018 2.2923
H 0.1061 1.1626 1.2063
H 1.4042 2.2752 -0.4105
H 0.6303 3.1689 -1.6703

NCc1ccccc1NC(=O)NC1CCCCC1, C14H21N3O:

Harmonic vibrations (cm^-1): 24, 27, 52, 74, 80, 118, 131, 159, 199, 223, 234, 262, 285, 320, 341, 356, 365, 411, 419, 441, 450, 470, 477, 544, 552, 599, 639, 707, 742, 755, 768, 783, 800, 814, 826, 859, 870, 882, 897, 908, 918, 942, 962, 994, 1000, 1009, 1041, 1051, 1056, 1071, 1073, 1094, 1128, 1134, 1160, 1172, 1177, 1179, 1218, 1225, 1234, 1280, 1284, 1291, 1295, 1298, 1332, 1340, 1351, 1356, 1373, 1386, 1387, 1390, 1410, 1424, 1486, 1490, 1492, 1494, 1498, 1510, 1511, 1517, 1537, 1587, 1643, 1651, 1661, 1756, 2999, 3006, 3017, 3017, 3025, 3027, 3058, 3066, 3076, 3078, 3081, 3084, 3093, 3169, 3187, 3207, 3251, 3465, 3496, 3584, 3607
Zero-point energy: 899 kJ/mol
Entropy at 298.15 K (vibrations below 60 cm^-1 counted as 60): 549.4 J/(mol K)
Rotational constants (GHz): 1.006, 0.174, 0.158

39
NCc1ccccc1NC(=O)NC1CCCCC1 C14H21N3O
N 1.2072 -0.5279 -3.5908
C 2.5600 -0.5179 -3.0101
C 2.8615 0.7880 -2.3260
C 3.9805 1.5228 -2.7021
C 4.3283 2.6976 -2.0456
C 3.5342 3.1420 -0.9972
C 2.3994 2.4383 -0.6097
C 2.0532 1.2603 -1.2740
N 0.9176 0.5013 -0.9632
C 0.1013 0.6399 0.1369
O 0.3162 1.3904 1.0724
N -1.0191 -0.1564 0.0723
C -1.8380 -0.3315 1.2601
C -3.2061 -0.8661 0.8620
C -4.1002 -1.0427 2.0856
C -3.4441 -1.9398 3.1302
C -2.0699 -1.4065 3.5204
C -1.1791 -1.2415 2.2937
H 1.0448 -1.3953 -4.0849
H 1.1202 0.2204 -4.2672
H 2.5975 -1.3269 -2.2763
H 3.3423 -0.7095 -3.7487
H 4.5948 1.1551 -3.5144
H 5.2058 3.2514 -2.3457
H 3.7903 4.0512 -0.4714
H 1.7852 2.7816 0.2051
H 0.5784 -0.0478 -1.7452
H -0.9927 -0.9330 -0.5677
H -1.9543 0.6608 1.6992
H -3.0775 -1.8356 0.3661
H -3.6654 -0.1912 0.1387
H -4.2931 -0.0610 2.5278
H -5.0667 -1.4494 1.7855
H -4.0838 -2.0225 4.0100
H -3.3347 -2.9486 2.7202
H -1.5938 -2.0688 4.2442
H -2.1855 -0.4349 4.0097
H -1.0050 -2.2207 1.8334
H -0.2093 -0.8256 2.5669

FC(F)c1ccc2nocc2c1, C8H5F2NO:

Harmonic vibrations (cm^-1): 40, 98, 169, 222, 260, 338, 385, 441, 482, 530, 563, 595, 608, 678, 751, 774, 813, 818, 858, 912, 918, 940, 974, 986, 1094, 1117, 1154, 1170, 1207, 1264, 1290, 1348, 1387, 1396, 1424, 1450, 1516, 1568, 1606, 1698, 3085, 3193, 3219, 3222, 3277
Zero-point energy: 310 kJ/mol
Entropy at 298.15 K (vibrations below 60 cm^-1 counted as 60): 393.5 J/(mol K)
Rotational constants (GHz): 2.504, 0.558, 0.467

17
FC(F)c1ccc2nocc2c1 C8H5F2NO
F 0.0068 1.8918 2.6518
C -0.1637 2.2069 1.3454
F 0.8090 3.1004 1.0140
C -0.0598 0.9905 0.4764
C -0.0285 1.2035 -0.9479
C 0.0361 0.1733 -1.8327
C 0.0695 -1.1478 -1.2954
N 0.1290 -2.2831 -1.9682
O 0.1425 -3.2688 -0.9882
C 0.0921 -2.7202 0.2272
C 0.0421 -1.3582 0.1172
C -0.0269 -0.2578 1.0174
H -1.1200 2.7218 1.2504
H -0.0426 2.2220 -1.3106
H 0.0666 0.3331 -2.8995
H 0.0996 -3.4051 1.0559
H -0.0517 -0.4023 2.0867

CC(C)(C)/C=C/OCS(C)(=O)=O, C8H16O3S:

Harmonic vibrations (cm^-1): 17, 30, 52, 93, 140, 177, 192, 226, 240, 244, 288, 296, 315, 322, 333, 347, 371, 402, 449, 470, 501, 528, 559, 694, 785, 798, 830, 939, 941, 950, 952, 963, 966, 973, 993, 1030, 1052, 1075, 1167, 1192, 1224, 1246, 1293, 1310, 1324, 1335, 1355, 1367, 1382, 1398, 1402, 1428, 1456, 1464, 1468, 1486, 1491, 1496, 1510, 1511, 1528, 1728, 3024, 3026, 3030, 3040, 3063, 3099, 3103, 3106, 3109, 3110, 3113, 3140, 3146, 3171, 3179, 3204
Zero-point energy: 621 kJ/mol
Entropy at 298.15 K (vibrations below 60 cm^-1 counted as 60): 498.1 J/(mol K)
Rotational constants (GHz): 1.848, 0.349, 0.341

28
CC(C)(C)/C=C/OCS(C)(=O)=O C8H16O3S
C 1.5266 -2.9367 -0.5850
C 1.2049 -1.4694 -0.8810
C 0.8828 -1.3199 -2.3710
C 2.4159 -0.6069 -0.5419
C -0.0145 -1.0761 -0.0905
C -0.0692 -0.0893 0.7952
O -1.2419 0.1677 1.4798
C -1.2487 1.3329 2.2429
S -1.4872 2.8123 1.2477
C -2.9666 2.4546 0.3576
O -1.7308 3.8876 2.1641
O -0.4084 2.8906 0.3059
H 1.7716 -3.0741 0.4681
H 0.6758 -3.5767 -0.8227
H 2.3769 -3.2674 -1.1834
H 0.0126 -1.9191 -2.6423
H 0.6708 -0.2794 -2.6164
H 1.7265 -1.6538 -2.9769
H 2.2243 0.4457 -0.7527
H 3.2702 -0.9200 -1.1423
H 2.6913 -0.7060 0.5088
H -0.9190 -1.6490 -0.2704
H 0.7574 0.5631 1.0383
H -0.3127 1.5098 2.7801
H -2.0763 1.2768 2.9458
H -2.8153 1.5432 -0.2136
H -3.1271 3.3028 -0.3037
H -3.7898 2.3568 1.0594